## Geometry of CC[C@H](N)[P@@](C[N+](=O)[O-])c1ccns1, C7H12N3O2PS (computed, isolated molecules, Å, at the energy minimum)

Rotational constants (GHz): 0.688, 0.500, 0.375

26
C7H12N3O2PS
C 2.65 -0.48 2.83
H 3.24 -0.74 3.69
H -0.49 -2.45 -1.66
H 1.07 -2.03 2.88
N -1.73 -0.11 -1.76
H -0.94 3.16 -0.60
C -0.92 0.36 -0.63
H -2.67 0.87 0.49
H -1.13 -0.29 -2.55
C 0.28 -2.23 -0.91
O 1.17 -0.80 -2.50
H 0.65 -3.13 -0.44
H -0.00 0.86 -0.97
N 1.43 -1.61 -1.62
S 1.96 0.76 0.87
H -2.40 0.60 -2.03
C -1.71 1.33 0.25
O 2.55 -1.90 -1.24
H -2.45 2.63 -1.33
C 0.97 -0.58 1.26
C -1.90 2.69 -0.39
H -2.46 3.35 0.27
P -0.51 -1.14 0.38
H -1.18 1.45 1.20
C 1.50 -1.17 2.39
N 3.01 0.58 2.12